Bond dissociation enthalpies (calculated, isolated molecules, 298.15 K, ±0.02 eV):

CSCC(=C=O)C(C)C:

bond: radicals formed | bond dissociation enthalpy (eV)
C-H: [CH2]C(C)C(=C=O)CSC + [H] (hydrogen atom) | 4.422
C-H: [CH2]SCC(=C=O)C(C)C + [H] (hydrogen atom) | 4.077
C-C: CSC[C]=C=O + C[CH]C (isopropyl radical) | 3.888
C-H: CSCC(=C=O)[C](C)C + [H] (hydrogen atom) | 3.850
C-H: CS[CH]C(=C=O)C(C)C + [H] (hydrogen atom) | 3.777
C-C: [CH2]SC + CC(C)[C]=C=O | 3.611
C-C: C[CH]C(=C=O)CSC + [CH3] (methyl radical) | 3.420
C-S: [CH3] (methyl radical) + CC(C)C(=C=O)C[S] | 3.258
C-S: C[S] + [CH2]C(=C=O)C(C)C | 2.720

O=C(Nc1ccccn1)NC1CCNC2CCC21:

C-H: O=C(Nc1cc[c]cn1)NC1CCNC2CCC21 + [H] (hydrogen atom) | 4.986
C-H: O=C(Nc1[c]cccn1)NC1CCNC2CCC21 + [H] (hydrogen atom) | 4.924
C-H: O=C(Nc1c[c]ccn1)NC1CCNC2CCC21 + [H] (hydrogen atom) | 4.870
C-N: [NH]C(=O)NC1CCNC2CCC21 + [c]1ccccn1 | 4.719
C-H: O=C(Nc1ccc[c]n1)NC1CCNC2CCC21 + [H] (hydrogen atom) | 4.700
N-H: O=C([N]C1CCNC2CCC12)Nc1ccccn1 + [H] (hydrogen atom) | 4.531
N-H: O=C([N]c1ccccn1)NC1CCNC2CCC21 + [H] (hydrogen atom) | 4.465
C-H: O=C(Nc1ccccn1)NC1CCNC2[CH]CC21 + [H] (hydrogen atom) | 4.457
C-H: O=C(Nc1ccccn1)NC1CCNC2C[CH]C21 + [H] (hydrogen atom) | 4.408
C-H: O=C(Nc1ccccn1)NC1[CH]CNC2CCC12 + [H] (hydrogen atom) | 4.380
C-H: O=C(Nc1ccccn1)NC1CCNC2CC[C]21 + [H] (hydrogen atom) | 4.361
C-N: O=[C]Nc1ccccn1 + [NH]C1CCNC2CCC12 | 4.276
C-H: O=C(Nc1ccccn1)NC1CCN[C]2CCC21 + [H] (hydrogen atom) | 4.128
N-H: O=C(Nc1ccccn1)NC1CC[N]C2CCC21 + [H] (hydrogen atom) | 4.102
C-H: O=C(Nc1ccccn1)NC1C[CH]NC2CCC21 + [H] (hydrogen atom) | 4.019
C-N: [NH]C(=O)Nc1ccccn1 + [CH]1CCNC2CCC12 | 4.016
C-H: O=C(N[C]1CCNC2CCC12)Nc1ccccn1 + [H] (hydrogen atom) | 3.987
C-N: O=[C]NC1CCNC2CCC12 + [NH]c1ccccn1 | 3.820

CC(C)CN=CCCc1ccccc1:

C-H: CC(C)CN=CCCc1cc[c]cc1 + [H] (hydrogen atom) | 4.903
C-H: CC(C)CN=CCCc1c[c]ccc1 + [H] (hydrogen atom) | 4.886
C-H: CC(C)CN=CCCc1[c]cccc1 + [H] (hydrogen atom) | 4.882
C-C: [CH2]CC=NCC(C)C + [c]1ccccc1 (phenyl radical) | 4.514
C-H: [CH2]C(C)CN=CCCc1ccccc1 + [H] (hydrogen atom) | 4.417
C-H: C[C](C)CN=CCCc1ccccc1 + [H] (hydrogen atom) | 4.243
C-H: CC(C)CN=[C]CCc1ccccc1 + [H] (hydrogen atom) | 4.178
C-C: [CH]=NCC(C)C + [CH2]Cc1ccccc1 | 3.970
C-C: [CH3] (methyl radical) + C[CH]CN=CCCc1ccccc1 | 3.900
C-H: CC(C)CN=C[CH]Cc1ccccc1 + [H] (hydrogen atom) | 3.857
C-H: CC(C)[CH]N=CCCc1ccccc1 + [H] (hydrogen atom) | 3.850
C-H: CC(C)CN=CC[CH]c1ccccc1 + [H] (hydrogen atom) | 3.814
C-C: C[CH]C (isopropyl radical) + [CH2]N=CCCc1ccccc1 | 3.398
C-N: [CH2]C(C)C + [N]=CCCc1ccccc1 | 3.340
C-C: [CH2]C=NCC(C)C + [CH2]c1ccccc1 (benzyl radical) | 2.922

C=Cc1cccc(NCCO)c1:

C-C: [CH]=C (vinyl radical) + OCCNc1c[c]ccc1 | 5.015
C-H: C=Cc1[c]ccc(NCCO)c1 + [H] (hydrogen atom) | 4.944
C-H: C=Cc1cc[c]c(NCCO)c1 + [H] (hydrogen atom) | 4.914
C-H: C=Cc1c[c]cc(NCCO)c1 + [H] (hydrogen atom) | 4.876
C-H: C=Cc1[c]c(NCCO)ccc1 + [H] (hydrogen atom) | 4.841
C-H: [CH]=Cc1cccc(NCCO)c1 + [H] (hydrogen atom) | 4.802
O-H: C=Cc1cccc(NCC[O])c1 + [H] (hydrogen atom) | 4.576
C-H: C=[C]c1cccc(NCCO)c1 + [H] (hydrogen atom) | 4.480
C-N: C=Cc1c[c]ccc1 + [NH]CCO | 4.326
C-O: [CH2]CNc1cccc(C=C)c1 + [OH] (hydroxyl radical) | 4.142
C-H: C=Cc1cccc(NC[CH]O)c1 + [H] (hydrogen atom) | 4.062
C-H: C=Cc1cccc(N[CH]CO)c1 + [H] (hydrogen atom) | 3.900
N-H: C=Cc1cccc([N]CCO)c1 + [H] (hydrogen atom) | 3.787
C-C: [CH2]Nc1cccc(C=C)c1 + [CH2]O | 3.420
C-N: C=Cc1cccc([NH])c1 + [CH2]CO | 3.227

OCc1ccc2c(Br)c[nH]c2c1:

C-H: OCc1ccc2c(Br)[c][nH]c2c1 + [H] (hydrogen atom) | 5.224
C-H: OCc1c[c]c2c(Br)c[nH]c2c1 + [H] (hydrogen atom) | 4.953
C-H: OCc1[c]c2[nH]cc(Br)c2cc1 + [H] (hydrogen atom) | 4.950
C-H: OCc1[c]cc2c(Br)c[nH]c2c1 + [H] (hydrogen atom) | 4.912
O-H: [O]Cc1ccc2c(Br)c[nH]c2c1 + [H] (hydrogen atom) | 4.521
C-C: [CH2]O + Brc1c[nH]c2c[c]ccc12 | 4.310
N-H: OCc1ccc2c(c1)[N]C=C2Br + [H] (hydrogen atom) | 3.855
C-Br: OCc1ccc2[c]c[nH]c2c1 + [Br] (bromine atom) | 3.797
C-H: O[CH]c1ccc2c(Br)c[nH]c2c1 + [H] (hydrogen atom) | 3.569
C-O: [OH] (hydroxyl radical) + [CH2]c1ccc2c(Br)c[nH]c2c1 | 3.493

CC(C)COC(=O)C(O)C=O:

O-H: CC(C)COC(=O)C([O])C=O + [H] (hydrogen atom) | 4.798
C-H: [CH2]C(C)COC(=O)C(O)C=O + [H] (hydrogen atom) | 4.446
C-O: CC(C)C[O] + O=[C]C(O)C=O | 4.345
C-H: CC(C)[CH]OC(=O)C(O)C=O + [H] (hydrogen atom) | 4.305
C-H: C[C](C)COC(=O)C(O)C=O + [H] (hydrogen atom) | 4.231
C-O: [CH2]C(C)C + [O]C(=O)C(O)C=O | 4.025
C-H: CC(C)COC(=O)C(O)[C]=O + [H] (hydrogen atom) | 3.919
C-C: C[CH]C (isopropyl radical) + [CH2]OC(=O)C(O)C=O | 3.898
C-C: [CH3] (methyl radical) + C[CH]COC(=O)C(O)C=O | 3.869
C-O: CC(C)COC(=O)[CH]C=O + [OH] (hydroxyl radical) | 3.712
C-H: CC(C)COC(=O)[C](O)C=O + [H] (hydrogen atom) | 3.313
C-C: CC(C)CO[C]=O + O=C[CH]O | 3.049
C-C: CC(C)COC(=O)[CH]O + [CH]=O (formyl radical) | 2.883